# Computed conformers (gas phase, atoms numbered as in the SMILES, hydrogens last, ±0.1 kcal/mol)

## CCC[C@@](O)(OC)[S@](C)=O

{"conformer": "1", "shape": "C1-C2-C3-C4 180°; C2-C3-C4-O5 -61°; C3-C4-O5-H18 -147°; C3-C4-O6-C7 -161°; C3-C4-S8-C9 -94°; hydrogen bond O5-H···O10 1.94 Å", "relative_energy_kcal_per_mol": 0.00}
{"conformer": "2", "shape": "C1-C2-C3-C4 -179°; C2-C3-C4-O5 -174°; C3-C4-O5-H18 -86°; C3-C4-O6-C7 -65°; C3-C4-S8-C9 -168°; hydrogen bond O5-H···O10 1.92 Å", "relative_energy_kcal_per_mol": 0.01}
{"conformer": "3", "shape": "C1-C2-C3-C4 -176°; C2-C3-C4-O5 60°; C3-C4-O5-H18 -100°; C3-C4-O6-C7 -67°; C3-C4-S8-C9 -156°; hydrogen bond O5-H···O10 1.83 Å", "relative_energy_kcal_per_mol": 0.98}
{"conformer": "4", "shape": "C1-C2-C3-C4 63°; C2-C3-C4-O5 -75°; C3-C4-O5-H18 -145°; C3-C4-O6-C7 -163°; C3-C4-S8-C9 -94°; hydrogen bond O5-H···O10 1.91 Å", "relative_energy_kcal_per_mol": 1.08}
{"conformer": "5", "shape": "C1-C2-C3-C4 179°; C2-C3-C4-O5 48°; C3-C4-O5-H18 -153°; C3-C4-O6-C7 -81°; C3-C4-S8-C9 -97°; hydrogen bond O5-H···O10 1.91 Å", "relative_energy_kcal_per_mol": 1.39}

## C=C[C@@H]1C[C@@H](C(F)F)C[C@@H]2C[C@H](C)[C@@H]3CCC[C@@]213

{"conformer": "1", "shape": "C1-C2-C3-C4 5°; C4-C5-C6-F7 -176°; C2 on C3 equatorial; C6 on C5 axial; C11 on C10 equatorial; C17 on C18 axial; C14 on C18 equatorial", "relative_energy_kcal_per_mol": 0.00}
{"conformer": "2", "shape": "C1-C2-C3-C4 -122°; C4-C5-C6-F7 67°; C2 on C3 equatorial; C6 on C5 axial; C11 on C10 equatorial; C17 on C18 axial; C14 on C18 equatorial", "relative_energy_kcal_per_mol": 0.67}
{"conformer": "3", "shape": "C1-C2-C3-C4 -129°; C4-C5-C6-F7 -63°", "relative_energy_kcal_per_mol": 4.34}
{"conformer": "4", "shape": "C1-C2-C3-C4 -123°; C4-C5-C6-F7 -62°", "relative_energy_kcal_per_mol": 6.27}

## C=C[C@@H]1C[C@@H](C(F)F)C[C@H]2C[C@@H](C)[C@H]3CCC[C@@]213

{"conformer": "1", "shape": "C1-C2-C3-C4 -109°; C4-C5-C6-F7 -66°; C2 on C3 equatorial; C6 on C5 axial; C11 on C10 axial; C17 on C18 axial; C14 on C18 equatorial", "relative_energy_kcal_per_mol": 0.00}
{"conformer": "2", "shape": "C1-C2-C3-C4 -105°; C4-C5-C6-F7 -58°", "relative_energy_kcal_per_mol": 0.10}
{"conformer": "3", "shape": "C1-C2-C3-C4 20°; C4-C5-C6-F7 -65°; C2 on C3 equatorial; C6 on C5 axial; C11 on C10 axial; C17 on C18 axial; C14 on C18 equatorial", "relative_energy_kcal_per_mol": 1.13}
{"conformer": "4", "shape": "C1-C2-C3-C4 14°; C4-C5-C6-F7 -58°", "relative_energy_kcal_per_mol": 1.42}
{"conformer": "5", "shape": "C1-C2-C3-C4 21°; C4-C5-C6-F7 -179°", "relative_energy_kcal_per_mol": 2.72}

## C=C[C@@H]1C[C@@H](C(F)F)C[C@H]2C[C@H](C)[C@H]3CCC[C@@]213

{"conformer": "1", "shape": "C1-C2-C3-C4 -111°; C4-C5-C6-F7 -66°; C2 on C3 equatorial; C6 on C5 axial; C11 on C10 axial; C17 on C18 axial; C14 on C18 equatorial", "relative_energy_kcal_per_mol": 0.00}
{"conformer": "2", "shape": "C1-C2-C3-C4 -110°; C4-C5-C6-F7 62°", "relative_energy_kcal_per_mol": 0.41}
{"conformer": "3", "shape": "C1-C2-C3-C4 21°; C4-C5-C6-F7 -66°; C2 on C3 equatorial; C6 on C5 axial; C11 on C10 axial; C17 on C18 axial; C14 on C18 equatorial", "relative_energy_kcal_per_mol": 1.35}
{"conformer": "4", "shape": "C1-C2-C3-C4 17°; C4-C5-C6-F7 -55°", "relative_energy_kcal_per_mol": 1.95}
{"conformer": "5", "shape": "C1-C2-C3-C4 -112°; C4-C5-C6-F7 67°", "relative_energy_kcal_per_mol": 2.46}

## C=C[C@@H]1C[C@@H](C(F)F)C[C@H]2C[C@H](C)[C@H]3CCC[C@]213

{"conformer": "1", "shape": "C1-C2-C3-C4 -117°; C4-C5-C6-F7 66°; C2 on C3 axial; C6 on C5 equatorial; C11 on C10 equatorial; C17 on C18 axial; C14 on C18 equatorial", "relative_energy_kcal_per_mol": 0.00}
{"conformer": "2", "shape": "C1-C2-C3-C4 -11°; C4-C5-C6-F7 -178°; C2 on C3 axial; C6 on C5 equatorial; C11 on C10 equatorial; C17 on C18 axial; C14 on C18 equatorial", "relative_energy_kcal_per_mol": 0.73}
{"conformer": "3", "shape": "C1-C2-C3-C4 -119°; C4-C5-C6-F7 -60°; C2 on C3 axial; C6 on C5 equatorial; C11 on C10 equatorial; C17 on C18 axial; C14 on C18 equatorial", "relative_energy_kcal_per_mol": 1.07}
{"conformer": "4", "shape": "C1-C2-C3-C4 -1°; C4-C5-C6-F7 -61°; C2 on C3 axial; C6 on C5 equatorial; C11 on C10 equatorial; C17 on C18 axial; C14 on C18 equatorial", "relative_energy_kcal_per_mol": 1.77}
{"conformer": "5", "shape": "C1-C2-C3-C4 -3°; C4-C5-C6-F7 59°; C2 on C3 axial; C6 on C5 equatorial; C11 on C10 equatorial; C17 on C18 axial; C14 on C18 equatorial", "relative_energy_kcal_per_mol": 1.87}

## CP(C)C1=C[C@@H]1P(C)C

{"conformer": "1", "shape": "C1-P2-C4-C5 31°; C5-C6-P7-C8 -167°", "relative_energy_kcal_per_mol": 0.00}
{"conformer": "2", "shape": "C1-P2-C4-C5 -139°; C5-C6-P7-C8 -133°", "relative_energy_kcal_per_mol": 0.38}
{"conformer": "3", "shape": "C1-P2-C4-C5 -137°; C5-C6-P7-C8 -152°", "relative_energy_kcal_per_mol": 0.44}
{"conformer": "4", "shape": "C1-P2-C4-C5 39°; C5-C6-P7-C8 -20°", "relative_energy_kcal_per_mol": 0.71}
{"conformer": "5", "shape": "C1-P2-C4-C5 -140°; C5-C6-P7-C8 74°", "relative_energy_kcal_per_mol": 0.81}